# Reaction enthalpies from bond strengths, calculated (isolated molecules, 298.15 K, bond dissociation enthalpies in kJ/mol, ±2 kJ/mol)

CCC1CC(=O)N1 + Br (hydrogen bromide) -> CBr (bromomethane) + CC1CC(=O)N1; broken C-C in CCC1CC(=O)N1 375, Br-H in Br (hydrogen bromide) 365; formed C-Br in CBr (bromomethane) 294, C-H in CC1CC(=O)N1 424; ΔH 740 - 718 = 22 kJ/mol

COC(=O)C1CC(=O)N1 + OO (hydrogen peroxide) -> COC(=O)C1NC(=O)C1O + O (water); broken C-H in COC(=O)C1CC(=O)N1 422, O-O in OO (hydrogen peroxide) 210; formed C-O in COC(=O)C1NC(=O)C1O 397, H-O in O (water) 496; ΔH 632 - 893 = -261 kJ/mol

COC(=O)C1CNC1=O + Cl (hydrogen chloride) -> O=C1NCC1C(=O)OCCl + [H][H] (hydrogen); broken C-H in COC(=O)C1CNC1=O 418, Cl-H in Cl (hydrogen chloride) 431; formed C-Cl in O=C1NCC1C(=O)OCCl 346, H-H in [H][H] (hydrogen) 435; ΔH 849 - 781 = 68 kJ/mol

CS(=O)(=O)C1CC(=O)N1 + C (methane) -> CC1C(=O)NC1S(C)(=O)=O + [H][H] (hydrogen); broken C-H in CS(=O)(=O)C1CC(=O)N1 422, C-H in C (methane) 438; formed C-C in CC1C(=O)NC1S(C)(=O)=O 383, H-H in [H][H] (hydrogen) 435; ΔH 860 - 818 = 42 kJ/mol

CS(=O)(=O)C1CNC1=O + OO (hydrogen peroxide) -> O=C1NCC1O + CS(=O)(=O)O; broken C-S in CS(=O)(=O)C1CNC1=O 301, O-O in OO (hydrogen peroxide) 210; formed C-O in O=C1NCC1O 395, S-O in CS(=O)(=O)O 378; ΔH 511 - 773 = -262 kJ/mol

CSC1C(=O)NC1CO + ClCl (chlorine) -> CSC1(Cl)C(=O)NC1CO + Cl (hydrogen chloride); broken C-H in CSC1C(=O)NC1CO 372, Cl-Cl in ClCl (chlorine) 242; formed C-Cl in CSC1(Cl)C(=O)NC1CO 302, H-Cl in Cl (hydrogen chloride) 431; ΔH 614 - 733 = -119 kJ/mol